**Conformers of CCOc1cc2nc(/C=C\c3nccc4ncncc34)[nH]c2cn1, calculated (gas phase, atoms numbered as in the SMILES, hydrogens last, ±0.4 kJ/mol)**

| conformer | shape | relative energy (kJ/mol) |
| --- | --- | --- |
| 1 | C1-C2-O3-C4 79°; C2-O3-C4-C5 -177°; N7-C8-C9-C10 -178°; C9-C10-C11-N12 -4°; hydrogen bond N21-H···N12 1.83 Å | 0.00 |
| 2 | C1-C2-O3-C4 -80°; C2-O3-C4-C5 175°; N7-C8-C9-C10 -177°; C9-C10-C11-N12 -5°; hydrogen bond N21-H···N12 1.83 Å | 0.05 |